**Computed geometry (gas phase, Å, at the energy minimum)**

14
C5H6F2O
H 2.4546 0.3696 -1.3466
F 0.1337 -1.5427 0.6716
H -3.4242 -0.5432 -0.8690
F 3.7718 0.9423 0.0674
C -2.3970 -0.5783 -0.5443
C -1.9529 0.4006 0.2385
C 2.5617 0.4984 -0.2791
C 0.2985 -0.2535 0.1930
H -2.5826 1.2072 0.5806
C 1.6228 0.2573 0.6208
H -1.7910 -1.4167 -0.8472
H 1.7943 0.4085 1.6761
O -0.6847 0.5594 0.7310
H 0.1952 -0.3090 -0.8931

Structure: C=CO[C@H](F)/C=C/F